Bond strengths, calculated (isolated molecules, 298.15 K, ±0.5 kcal/mol):

CC(=O)OCO

| bond | radicals formed | bond dissociation enthalpy (kcal/mol) |
| --- | --- | --- |
| C-C | [CH3] (methyl radical) + O=[C]OCO | 95.5 |
| C-O | C[C]=O (acetyl radical) + [O]CO | 99.1 |
| C-O | CC([O])=O + [CH2]O | 92.7 |
| C-O | [CH2]OC(C)=O + [OH] (hydroxyl radical) | 100.7 |
| C-H | [CH2]C(=O)OCO + [H] (hydrogen atom) | 98.5 |
| C-H | CC(=O)O[CH]O + [H] (hydrogen atom) | 98.1 |
| O-H | CC(=O)OC[O] + [H] (hydrogen atom) | 107.5 |

Nc1ccc(C2C=CCCC2)cc1

| bond | radicals formed | bond dissociation enthalpy (kcal/mol) |
| --- | --- | --- |
| C-N | [NH2] (amino radical) + [c]1ccc(C2C=CCCC2)cc1 | 103.8 |
| C-C | Nc1cc[c]cc1 + [CH]1C=CCCC1 | 87.5 |
| N-H | [NH]c1ccc(C2C=CCCC2)cc1 + [H] (hydrogen atom) | 89.8 |
| C-H | Nc1[c]cc(C2C=CCCC2)cc1 + [H] (hydrogen atom) | 113.0 |
| C-H | Nc1c[c]c(C2C=CCCC2)cc1 + [H] (hydrogen atom) | 112.3 |
| C-H | Nc1ccc([C]2C=CCCC2)cc1 + [H] (hydrogen atom) | 76.8 |
| C-H | Nc1ccc(C2[C]=CCCC2)cc1 + [H] (hydrogen atom) | 109.7 |
| C-H | Nc1ccc(C2C=[C]CCC2)cc1 + [H] (hydrogen atom) | 109.0 |
| C-H | Nc1ccc(C2C=C[CH]CC2)cc1 + [H] (hydrogen atom) | 83.8 |
| C-H | Nc1ccc(C2C=CC[CH]C2)cc1 + [H] (hydrogen atom) | 98.7 |
| C-H | Nc1ccc(C2[CH]CCC=C2)cc1 + [H] (hydrogen atom) | 99.3 |